**Electron affinities of radicals, calculated (isolated molecules, 298.15 K, ±2 kJ/mol)**

radical: anion; electron affinity (kJ/mol)
- [CH2]S(=O)(=O)c1cc(Br)n[nH]1: [CH2-]S(=O)(=O)c1cc(Br)n[nH]1; 282.9
- CS(=O)(=O)C1=CC(Br)=N[N]1: CS(=O)(=O)c1cc(Br)n[n-]1; 398.7
- CN(C)c1ccc(C[O])nc1: CN(C)c1ccc(C[O-])nc1; 199.6
- CP(C)C1([O])CC(S)SC1NC(=O)c1nnc(Br)o1: CP(C)C1([O-])CC(S)SC1NC(=O)c1nnc(Br)o1; 320.6
- CP(C)C1(O)CC([S])SC1NC(=O)c1nnc(Br)o1: CP(C)C1(O)CC([S-])SC1NC(=O)c1nnc(Br)o1; 312.7
- CP(C)C1(O)CC(S)SC1[N]C(=O)c1nnc(Br)o1: CP(C)C1(O)CC(S)SC1[N-]C(=O)c1nnc(Br)o1; 394.4
- CC(CC(F)F)OC(=O)[CH]CCO: CC(CC(F)F)OC(=O)[CH-]CCO; 226.2
- CC(CC(F)F)OC(=O)CCC[O]: CC(CC(F)F)OC(=O)CCC[O-]; 222.2
- [C]#CC=C(C)C(C)=O: [C-]#CC=C(C)C(C)=O; 345.3
- C#CC=C(C)C([CH2])=O: C#CC=C(C)C([CH2-])=O; 212.9
- O=C1[N]C(O)C1OC(F)(F)F: O=C1[N-]C(O)C1OC(F)(F)F; 367.0
- O=C1NC(O)[C]1OC(F)(F)F: O=C1NC(O)[C-]1OC(F)(F)F; 244.8